Deprotonation enthalpies, computed (isolated molecules, 298.15 K, ±0.5 kcal/mol)

Oc1cc(F)on1

ion formed: atom; deprotonation enthalpy (kcal/mol)
- [O-]c1cc(F)on1: O; 337.7

COC(=O)CCC(C[N+](=O)[O-])C(C)=O

- COC(=O)CCC([CH-][N+](=O)[O-])C(C)=O: C; 344.9
- COC(=O)CC[C-](C[N+](=O)[O-])C(C)=O: C; 348.0
- [CH2-]C(=O)C(CCC(=O)OC)C[N+](=O)[O-]: C; 351.8
- COC(=O)[CH-]CC(C[N+](=O)[O-])C(C)=O: C; 354.8

NC1CCSCC(N)C1NC(=O)NC1CC1

- NC1CCSCC(N)C1[N-]C(=O)NC1CC1: N; 350.2
- NC1CCSCC(N)C1NC(=O)[N-]C1CC1: N; 353.6
- [NH-]C1CSCCC(N)C1NC(=O)NC1CC1: N; 370.2
- [NH-]C1CCSCC(N)C1NC(=O)NC1CC1: N; 374.1

O=C(O)c1cc(CO)[nH]n1

- O=C(O)c1cc(CO)[n-]n1: N; 327.8
- O=C([O-])c1cc(CO)[nH]n1: O; 343.6
- O=C(O)c1cc(C[O-])[nH]n1: O; 348.0

CSNC(=O)N[Si](C)(C)C

- CS[N-]C(=O)N[Si](C)(C)C: N; 351.2
- CSNC(=O)[N-][Si](C)(C)C: N; 352.9

O=C(O)C(=O)CC(=O)C(=O)O

- O=C([O-])C(=O)CC(=O)C(=O)O: O; 315.2
- O=C(O)C(=O)[CH-]C(=O)C(=O)O: C; 316.3

C=CCC(=O)NCC(N)=O

- C=CCC(=O)[N-]CC(N)=O: N; 345.6
- C=CCC(=O)NCC([NH-])=O: N; 348.1
- C=C[CH-]C(=O)NCC(N)=O: C; 350.0
- C=CCC(=O)N[CH-]C(N)=O: C; 362.7

C=CC(OC=Cc1ccc([N+](=O)[O-])cc1)C(N)=O

- C=C[C-](OC=Cc1ccc([N+](=O)[O-])cc1)C(N)=O: C; 342.6
- C=CC(OC=Cc1ccc([N+](=O)[O-])cc1)C([NH-])=O: N; 343.0

CCc1cccc(NC(C)=O)c1

- CCc1cccc([N-]C(C)=O)c1: N; 349.0
- [CH2-]C(=O)Nc1cccc(CC)c1: C; 367.5

C#CC1CCCC(C(F)(F)F)C1

- [C-]#CC1CCCC(C(F)(F)F)C1: C; 372.4